Calculated conformers (gas phase, atoms numbered as in the SMILES, hydrogens last, ±0.4 kJ/mol)

CN(C)[C@@H](O)/C=C\C=O:

conformer,shape,relative energy (kJ/mol)
1,C1-N2-C4-O5 -52°; N2-C4-O5-H17 -164°; N2-C4-C6-C7 169°; C6-C7-C8-O9 13°; hydrogen bond O5-H···O9 1.96 Å,0.0
2,C1-N2-C4-O5 -70°; N2-C4-O5-H17 -46°; N2-C4-C6-C7 95°; C6-C7-C8-O9 -178°,3.1
3,C1-N2-C4-O5 66°; N2-C4-O5-H17 -71°; N2-C4-C6-C7 67°; C6-C7-C8-O9 -179°,5.4
4,C1-N2-C4-O5 53°; N2-C4-O5-H17 -165°; N2-C4-C6-C7 166°; C6-C7-C8-O9 20°; hydrogen bond O5-H···O9 2.05 Å,8.6
5,C1-N2-C4-O5 161°; N2-C4-O5-H17 -44°; N2-C4-C6-C7 -111°; C6-C7-C8-O9 175°,9.0

Cc1n[nH]nc1/C=C/N1CC[C@@H]([Si](C)(C)C)C1:

conformer,shape,relative energy (kJ/mol)
1,N5-C6-C7-C8 4°; C7-C8-N9-C10 173°; C11-C12-Si13-C14 -63°,0.0
2,N5-C6-C7-C8 0°; C7-C8-N9-C10 -8°; C11-C12-Si13-C14 178°,0.4
3,N5-C6-C7-C8 1°; C7-C8-N9-C10 1°; C11-C12-Si13-C14 58°,0.7
4,N5-C6-C7-C8 175°; C7-C8-N9-C10 162°; C11-C12-Si13-C14 58°,0.9
5,N5-C6-C7-C8 -179°; C7-C8-N9-C10 -8°; C11-C12-Si13-C14 177°,1.6